A distorted molecule, computed positions (Å) and forces (eV/Å, ±0.009). Atoms in the order of the SMILES, hydrogens last

**O=C(O)[C@H]1C[C@H]2CCC[C@@H]1C2**

Energy above the relaxed shape: 8.722 eV

atom x y z Fx Fy Fz
O1 -1.662 -0.512 -2.276 -2.203 6.484 3.231
C2 -1.877 0.512 -1.367 5.708 -12.016 -0.868
O3 -2.336 1.642 -1.376 -3.469 4.691 -6.225
C4 -1.254 0.111 0.083 -8.280 -0.394 -2.069
C5 -0.853 -1.289 0.351 -0.027 -0.506 4.434
C6 0.496 -1.140 1.139 2.224 -8.250 1.227
C7 1.781 -1.274 0.254 -4.268 11.098 4.362
C8 1.354 -0.271 -0.843 3.290 3.472 -2.565
C9 0.857 1.185 -0.410 1.767 1.990 -2.776
C10 -0.295 1.009 0.480 3.608 5.686 5.039
C11 0.476 0.065 1.734 -6.302 9.206 2.123
H12 -2.665 1.819 -2.526 1.229 -0.630 4.600
H13 -2.302 0.203 0.665 2.320 0.462 -0.611
H14 -0.800 -1.885 -0.460 0.303 -1.919 -2.605
H15 -1.621 -1.712 1.077 1.020 0.202 -1.006
H16 0.766 -1.863 2.202 -1.403 0.797 -3.102
H17 1.880 -2.068 -0.173 1.673 -9.428 -4.109
H18 2.550 -0.852 0.915 0.360 -0.606 -0.817
H19 0.629 -0.531 -1.616 0.029 -1.035 0.506
H20 2.284 0.025 -1.483 -1.265 -0.808 0.842
H21 0.439 1.876 -1.467 1.553 -2.099 2.678
H22 1.789 1.846 0.066 -2.618 -1.644 -1.096
H23 -0.723 2.157 0.825 1.083 -3.299 -0.606
H24 -0.362 0.347 2.509 1.143 -1.678 -0.856
H25 1.193 0.708 2.114 2.524 0.227 0.268

Bond to hydrogen, length, relaxed length, force on H away from its neighbour:
O3–H12 1.209 0.965 -4.802
C4–H13 1.202 1.091 -2.283
C5–H14 1.008 1.089 3.247
C5–H15 1.138 1.089 -1.405
C6–H16 1.314 1.090 -3.237
C7–H17 0.907 1.092 10.371
C7–H18 1.098 1.094 -0.472
C8–H19 1.091 1.091 -0.131
C8–H20 1.167 1.091 -1.675
C9–H21 1.330 1.092 -3.706
C9–H22 1.238 1.093 -3.271
C10–H23 1.273 1.090 -3.504
C11–H24 1.176 1.092 -1.781
C11–H25 1.035 1.091 1.987